Bond dissociation enthalpies of CC(C)(CS(C)(=O)=O)S(C)(=O)=O (calculated, isolated molecules, 298.15 K, ±0.02 eV)

bond: radicals formed | bond dissociation enthalpy (eV)
- C-S: C[C](C)CS(C)(=O)=O + C[S](=O)=O | 2.850
- C-S: [CH2]C(C)(C)S(C)(=O)=O + C[S](=O)=O | 2.972
- C-S: CC(C)(CS(C)(=O)=O)[S](=O)=O + [CH3] | 3.049
- C-S: CC(C)(C[S](=O)=O)S(C)(=O)=O + [CH3] | 3.124
- C-C: [CH3] + C[C](CS(C)(=O)=O)S(C)(=O)=O | 3.607
- C-C: C[C](C)S(C)(=O)=O + [CH2]S(C)(=O)=O | 3.796
- C-H: CC(C)([CH]S(C)(=O)=O)S(C)(=O)=O + [H] | 4.234
- C-H: [CH2]C(C)(CS(C)(=O)=O)S(C)(=O)=O + [H] | 4.378
- C-H: [CH2]S(=O)(=O)C(C)(C)CS(C)(=O)=O + [H] | 4.520
- C-H: [CH2]S(=O)(=O)CC(C)(C)S(C)(=O)=O + [H] | 4.549